Conformers (computed, isolated molecules, atoms numbered as in the SMILES, hydrogens last, ±0.004 eV):

N#C/C=C/c1onc(S(=O)(=O)CC(=O)/C=N\O)c1/C=N/OC(N)=O

conformer: shape | ΔE (eV)
1: C3-C4-C5-O6 -1°; N7-C8-S9-O10 126°; C8-S9-C12-C13 69°; S9-C12-C13-O14 -16°; C12-C13-C15-N16 14° | 0.000
2: C3-C4-C5-O6 -7°; N7-C8-S9-O10 -34°; C8-S9-C12-C13 66°; S9-C12-C13-O14 -78°; C12-C13-C15-N16 49° | 0.002
3: C3-C4-C5-O6 0°; N7-C8-S9-O10 -134°; C8-S9-C12-C13 161°; S9-C12-C13-O14 104°; C12-C13-C15-N16 -20° | 0.051
4: C3-C4-C5-O6 1°; N7-C8-S9-O10 117°; C8-S9-C12-C13 -163°; S9-C12-C13-O14 -91°; C12-C13-C15-N16 57°; hydrogen bond N23-H···O10 2.21 Å | 0.054
5: C3-C4-C5-O6 159°; N7-C8-S9-O10 -101°; C8-S9-C12-C13 69°; S9-C12-C13-O14 -17°; C12-C13-C15-N16 15° | 0.072

N#C/C=C/c1onc(S(=O)(=O)CC(=O)/C=N\O)c1/C=N\OC(N)=O

1: C3-C4-C5-O6 4°; N7-C8-S9-O10 -153°; C8-S9-C12-C13 -61°; S9-C12-C13-O14 102°; C12-C13-C15-N16 -27° | 0.000
2: C3-C4-C5-O6 5°; N7-C8-S9-O10 104°; C8-S9-C12-C13 173°; S9-C12-C13-O14 106°; C12-C13-C15-N16 -27° | 0.028
3: C3-C4-C5-O6 159°; N7-C8-S9-O10 47°; C8-S9-C12-C13 -66°; S9-C12-C13-O14 102°; C12-C13-C15-N16 -59°; hydrogen bond N23-H···O14 2.16 Å | 0.031
4: C3-C4-C5-O6 3°; N7-C8-S9-O10 24°; C8-S9-C12-C13 68°; S9-C12-C13-O14 -95°; C12-C13-C15-N16 46° | 0.047
5: C3-C4-C5-O6 -7°; N7-C8-S9-O10 -179°; C8-S9-C12-C13 -61°; S9-C12-C13-O14 -84°; C12-C13-C15-N16 0° | 0.058

O=CN1CS[C@@H](C(=O)Nc2ccn[nH]2)[C@@H]1O[C@@H]1CCCNC1

1: O1-C2-N3-C4 -16°; S5-C6-C7-O8 -151°; C6-C7-N9-C10 173°; C7-N9-C10-C11 -178°; C6-C15-O16-C17 138°; O16 on C17 equatorial; hydrogen bond N14-H···O8 2.08 Å | 0.000
2: O1-C2-N3-C4 12°; S5-C6-C7-O8 -179°; C6-C7-N9-C10 179°; C7-N9-C10-C11 -179°; C6-C15-O16-C17 178°; hydrogen bond N14-H···O8 2.09 Å | 0.003
3: O1-C2-N3-C4 10°; S5-C6-C7-O8 121°; C6-C7-N9-C10 -180°; C7-N9-C10-C11 180°; C6-C15-O16-C17 107°; O16 on C17 equatorial; hydrogen bond N14-H···O8 2.10 Å | 0.032
4: O1-C2-N3-C4 1°; S5-C6-C7-O8 -152°; C6-C7-N9-C10 174°; C7-N9-C10-C11 -179°; C6-C15-O16-C17 101°; O16 on C17 equatorial; hydrogen bond N14-H···O8 2.09 Å | 0.069
5: O1-C2-N3-C4 -17°; S5-C6-C7-O8 84°; C6-C7-N9-C10 178°; C7-N9-C10-C11 -179°; C6-C15-O16-C17 142°; O16 on C17 equatorial; hydrogen bond N14-H···O8 2.09 Å | 0.128